Conformers (calculated, isolated molecules, atoms numbered as in the SMILES, hydrogens last, ±0.004 eV)

**Nc1ccc([C@@H]2C(=O)NC(=O)[C@H]2C2CCC2)cc1**

conformer  shape                                                      ΔE (eV)
1          H19-N1-C2-C3 26°; C4-C5-C6-C7 -129°; C10-C12-C13-C14 -71°  0.000
2          H19-N1-C2-C3 -156°; C4-C5-C6-C7 48°; C10-C12-C13-C14 49°   0.010
3          H19-N1-C2-C3 -27°; C4-C5-C6-C7 64°; C10-C12-C13-C14 66°    0.010
4          H19-N1-C2-C3 27°; C4-C5-C6-C7 78°; C10-C12-C13-C14 -173°   0.013
5          H19-N1-C2-C3 26°; C4-C5-C6-C7 -117°; C10-C12-C13-C14 -76°  0.030

**CN(C)N(Br)C(=O)O**

conformer  shape                                                     ΔE (eV)
1          C1-N2-N4-Br5 56°; N2-N4-C6-O7 157°; N4-C6-O8-H15 5°       0.000
2          C1-N2-N4-Br5 62°; N2-N4-C6-O7 -15°; N4-C6-O8-H15 174°     0.029
3          C1-N2-N4-Br5 65°; N2-N4-C6-O7 179°; N4-C6-O8-H15 -180°    0.102
4          C1-N2-N4-Br5 111°; N2-N4-C6-O7 -3°; N4-C6-O8-H15 179°     0.239
5          C1-N2-N4-Br5 -113°; N2-N4-C6-O7 179°; N4-C6-O8-H15 -179°  0.293

**Cc1ccc(/C=C/C=N/c2ccc(C)cc2)cc1**

conformer  shape                                                   ΔE (eV)
1          C4-C5-C6-C7 -5°; C6-C7-C8-N9 -179°; C8-N9-C10-C11 142°  0.000
2          C4-C5-C6-C7 1°; C6-C7-C8-N9 6°; C8-N9-C10-C11 -139°     0.114
3          C4-C5-C6-C7 6°; C6-C7-C8-N9 7°; C8-N9-C10-C11 42°       0.117

**Cc1ccc(/C=C\C=N/c2ccc(C)cc2)cc1**

conformer  shape                                                   ΔE (eV)
1          C4-C5-C6-C7 -35°; C6-C7-C8-N9 170°; C8-N9-C10-C11 -56°  0.000
2          C4-C5-C6-C7 145°; C6-C7-C8-N9 171°; C8-N9-C10-C11 128°  0.003
3          C4-C5-C6-C7 145°; C6-C7-C8-N9 172°; C8-N9-C10-C11 123°  0.005
4          C4-C5-C6-C7 140°; C6-C7-C8-N9 177°; C8-N9-C10-C11 73°   0.043
5          C4-C5-C6-C7 138°; C6-C7-C8-N9 177°; C8-N9-C10-C11 69°   0.045

**Cc1ccc(/C=C\C=N\c2ccc(C)cc2)cc1**

conformer  shape                                                    ΔE (eV)
1          C4-C5-C6-C7 143°; C6-C7-C8-N9 174°; C8-N9-C10-C11 -42°   0.000
2          C4-C5-C6-C7 140°; C6-C7-C8-N9 175°; C8-N9-C10-C11 40°    0.001
3          C4-C5-C6-C7 -41°; C6-C7-C8-N9 175°; C8-N9-C10-C11 -140°  0.002
4          C4-C5-C6-C7 140°; C6-C7-C8-N9 175°; C8-N9-C10-C11 41°    0.002
5          C4-C5-C6-C7 42°; C6-C7-C8-N9 -176°; C8-N9-C10-C11 -41°   0.002

**Fc1ccc(C[P@@H]c2cccs2)cc1**

conformer  shape                                                 ΔE (eV)
1          C4-C5-C6-P7 96°; C5-C6-P7-C8 -43°; C6-P7-C8-C9 -94°   0.000
2          C4-C5-C6-P7 -93°; C5-C6-P7-C8 69°; C6-P7-C8-C9 -107°  0.001
3          C4-C5-C6-P7 83°; C5-C6-P7-C8 67°; C6-P7-C8-C9 -105°   0.002
4          C4-C5-C6-P7 92°; C5-C6-P7-C8 -46°; C6-P7-C8-C9 83°    0.023
5          C4-C5-C6-P7 81°; C5-C6-P7-C8 68°; C6-P7-C8-C9 69°     0.055